Bonds broken and formed (calculated, isolated molecules, 298.15 K, bond dissociation enthalpies in kcal/mol, from a machine-learned potential, ±0.5 kcal/mol):

C=CCOc1cccc(S)c1 + O → OCOc1cccc(S)c1 + C=C; broken C-C in C=CCOc1cccc(S)c1 98.0, O-H in O 118.6; formed C-O in OCOc1cccc(S)c1 98.2, C-H in C=C 110.5; ΔH 216.6 - 208.7 = 7.9 kcal/mol